Calculated isomers (isolated molecules, 298.15 K, ±2 kJ/mol):

**C13H14BF3N4O3**

isomer: relative enthalpy (kJ/mol)
OB(O)CN(c1nnno1)[C@@H]1Cc2ccccc2[C@@H](C(F)(F)F)C1: 14.7
OB(O)CN(c1nnno1)[C@@H]1Cc2ccccc2[C@H](C(F)(F)F)C1: 0.0

**C10H11BrN2S**

Brc1ccncc1/N=C/[C@@H]1CCCS1: 49.1
CC(C)n1c(S)c(Br)c2ncccc21: 0.0